# Bond lengths and angles, calculated (gas phase, atoms numbered as in the SMILES, hydrogens last)

## N#C[C@@]1(NC(=O)c2ccccc2)CCC[C@H]2CCCC[C@@H]2CC1

bond	length (Å)
N1#C2	1.157
C2-C3	1.483
C3-N4	1.461
N4-C5	1.369
C5=O6	1.217
C5-C7	1.495
C7:C8	1.395
C8:C9	1.390
C9:C10	1.390
C10:C11	1.392
C11:C12	1.388
C3-C13	1.546
C13-C14	1.528
C14-C15	1.537
C15-C16	1.533
C16-C17	1.529
C17-C18	1.526
C18-C19	1.525
C19-C20	1.526
C20-C21	1.530
C21-C22	1.527
C22-C23	1.533
C23-C3	1.542
C12:C7	1.394
C21-C16	1.539

angle	value (degrees)
N1-C2-C3	174.2
C2-C3-N4	110.4
C2-C3-C13	108.6
C2-C3-C23	107.1
N4-C3-C13	109.5
N4-C3-C23	105.1
C13-C3-C23	116.0
C3-N4-C5	122.8
N4-C5-O6	122.4
N4-C5-C7	115.5
O6-C5-C7	122.1
C5-C7-C8	122.9
C5-C7-C12	117.3
C8-C7-C12	119.7

## N#C[C@@]1(NC(=O)c2ccccc2)CCC[C@H]2CCCC[C@H]2CC1

bond	length (Å)
N1#C2	1.157
C2-C3	1.484
C3-N4	1.460
N4-C5	1.370
C5=O6	1.217
C5-C7	1.495
C7:C8	1.394
C8:C9	1.388
C9:C10	1.392
C10:C11	1.390
C11:C12	1.391
C3-C13	1.542
C13-C14	1.534
C14-C15	1.531
C15-C16	1.531
C16-C17	1.536
C17-C18	1.527
C18-C19	1.525
C19-C20	1.525
C20-C21	1.528
C21-C22	1.531
C22-C23	1.534
C23-C3	1.539
C12:C7	1.395
C21-C16	1.537

angle	value (degrees)
N1-C2-C3	175.2
C2-C3-N4	109.9
C2-C3-C13	107.3
C2-C3-C23	109.6
N4-C3-C13	105.8
N4-C3-C23	109.0
C13-C3-C23	115.1
C3-N4-C5	122.8
N4-C5-O6	122.5
N4-C5-C7	115.4
O6-C5-C7	122.1
C5-C7-C8	117.4
C5-C7-C12	122.9
C8-C7-C12	119.8

## N#C[C@@]1(NC(=O)c2nnsn2)CCC[C@@]2(F)CSCN[C@H]21

bond	length (Å)
N1#C2	1.157
C2-C3	1.483
C3-N4	1.452
N4-C5	1.358
C5=O6	1.211
C5-C7	1.503
C7:N8	1.368
N8:N9	1.294
N9:S10	1.655
S10:N11	1.610
C3-C12	1.536
C12-C13	1.523
C13-C14	1.523
C14-C15	1.522
C15-F16	1.402
C15-C17	1.520
C17-S18	1.808
S18-C19	1.817
C19-N20	1.452
N20-C21	1.458
C21-C3	1.552
N11:C7	1.318
C21-C15	1.536

angle	value (degrees)
N1-C2-C3	178.4
C2-C3-N4	109.3
C2-C3-C12	107.6
C2-C3-C21	113.4
N4-C3-C12	113.1
N4-C3-C21	104.9
C12-C3-C21	108.7
C3-N4-C5	122.8
N4-C5-O6	125.6
N4-C5-C7	112.5
O6-C5-C7	121.8
C5-C7-N8	120.6
C5-C7-N11	122.0
N8-C7-N11	117.3